Electron affinities of radicals (calculated, isolated molecules, 298.15 K, ±2 kJ/mol)

radical	anion	electron affinity (kJ/mol)
c1nc2c([nH]1)C[N]CC2	c1nc2c([nH]1)C[N-]CC2	100.3
c1nc2c([nH]1)[N]C2	c1nc2c([nH]1)[N-]C2	106.0
c1nc2c([nH]1)SCN2CCCC1COC[N]1	c1nc2c([nH]1)SCN2CCCC1COC[N-]1	135.8
C1=NC2=C([N]1)SCN2CCCC1COCN1	c1nc2c([n-]1)SCN2CCCC1COCN1	188.9
C1=NC2=C([N]1)OCC2	c1nc2c([n-]1)OCC2	199.8
C1=NC2=C([N]1)NC2	c1nc2c([n-]1)NC2	205.1
C1=NC2=C([N]1)OCNC2	c1nc2c([n-]1)OCNC2	215.9
C1=NC2=C(CNCC2)[N]1	c1nc2c([n-]1)CNCC2	236.3